## Geometry, computed (gas phase, Å, at the energy minimum)

46
C13H26BNO4S
H -0.152 1.743 4.318
C -2.467 -0.881 -0.669
H 1.871 -1.676 0.268
C -2.329 -0.588 -2.169
C -0.908 -0.167 -2.571
C 2.852 -0.811 1.972
O 0.303 3.081 0.110
H -3.367 -2.452 -2.706
O 1.608 -0.009 4.782
H -3.843 0.698 -0.170
H -3.022 -0.007 1.213
H 3.815 -0.358 2.216
C 1.739 0.209 2.204
B 0.451 1.813 0.605
H -1.788 1.891 -0.826
H 0.766 -0.286 2.211
C -1.173 -2.602 -2.827
H 2.538 1.989 1.327
H -0.952 -3.258 -3.667
H 0.462 -1.647 -1.741
H 3.610 -1.525 0.042
H -0.944 0.306 -3.555
H -3.221 -1.659 -0.530
H -0.454 0.543 -1.883
C 1.839 1.202 1.035
H -1.530 -1.287 -0.281
O -0.638 1.005 0.647
C 2.735 -1.038 0.468
C -0.115 -1.487 -2.652
H -3.065 0.169 -2.451
H -2.253 2.275 0.827
S 1.874 0.983 3.787
H -1.214 -3.226 -1.935
H 0.948 2.975 4.039
N 0.622 2.063 3.752
H 1.871 0.320 -1.006
C 2.495 0.365 -0.113
H 0.597 -1.469 -3.476
C -2.503 -1.859 -3.006
C -1.903 1.473 0.174
O 3.072 1.765 3.830
H 1.121 3.576 0.118
H 2.730 -1.712 2.568
H -2.635 -1.582 -4.054
C -2.880 0.319 0.181
H 3.440 0.822 -0.406

Structure: NS(=O)(=O)[C@@H]1CCC[C@H]1B(O)OCCCC1CCCC1

17
C5H9NO2
O -0.169 -2.744 -0.481
C -0.553 1.464 0.232
H 1.339 -0.709 -1.757
C -0.295 0.331 -0.795
C 1.158 0.218 -1.215
H 0.576 0.344 1.757
H 1.823 0.242 -0.351
H -1.738 -0.968 0.250
H -1.135 0.486 2.202
N 0.091 -1.915 0.379
C -0.702 -0.655 0.327
H 1.420 1.052 -1.865
C -0.437 0.424 1.373
H 0.166 2.280 0.235
H -0.948 0.310 -1.665
H -1.558 1.870 0.149
O 0.962 -2.030 1.226

Structure: C[C@@H]1CC[C@@H]1[N+](=O)[O-]

17
C5H9NO2
H -0.129 -1.550 1.598
H 1.497 -0.174 0.065
N -0.015 1.102 1.802
H -1.809 -1.448 1.005
H 1.365 0.441 -2.379
O -0.571 2.160 2.064
H -0.942 -1.342 -1.360
C 0.545 -0.023 -0.445
C -0.505 0.338 0.622
C -0.780 -1.156 0.821
H -0.275 1.040 -2.127
C -0.178 -1.384 -0.584
H 0.438 -2.266 -0.731
H 1.092 1.854 -1.361
H -1.347 0.900 0.228
O 0.922 0.629 2.427
C 0.690 0.881 -1.645

Structure: C[C@@H]1CC[C@H]1[N+](=O)[O-]

17
C5H9NO2
H -1.764 -2.117 1.627
O -0.080 -2.204 0.533
H 2.572 -0.317 -1.854
H -0.421 -1.210 2.321
C -1.454 -0.186 0.738
C -0.931 -1.460 1.383
N 0.702 0.421 -0.260
H 0.585 -1.588 0.205
O 2.468 1.251 -3.133
H -2.255 0.224 1.357
C 2.110 0.635 -2.158
C 1.011 1.110 -1.280
H 0.039 1.115 1.559
H -0.828 1.815 0.180
C -0.389 0.894 0.580
H -1.882 -0.428 -0.236
H 0.515 2.043 -1.562

Structure: O=C/C=N/CCCO